Heats of reaction (computed, gas phase, 298.15 K, ±3 kJ/mol):

reaction: type | heat of reaction (kJ/mol) | ΔG (kJ/mol)
COC(=O)C1CN(Cl)CCO1 + chlorine, ClCl -> COC(=O)C1CN(Cl)CC(Cl)O1 + hydrogen chloride, Cl: chlorination of a saturated carbon | -118.1 | -117.1
COC(=O)C1CN(Cl)CCO1 + chlorine, ClCl -> COC(=O)C1(Cl)CN(Cl)CCO1 + hydrogen chloride, Cl: chlorination of a saturated carbon | -121.6 | -119.0
COC(=O)C1CN(Cl)CCO1 + water, O -> methanol, CO + O=C(O)C1CN(Cl)CCO1: hydrolysis of the C(=O)-O bond | 18.9 | 13.5
COC(=O)C1CN(Cl)CCO1 + methane, C -> CC1CN(Cl)CCO1 + methyl formate, COC=O: exchange of groups with methane | 16.0 | 6.7
COC(=O)C1CN(F)CCO1 + chlorine, ClCl -> O=C(OCCl)C1CN(F)CCO1 + hydrogen chloride, Cl: chlorination of a saturated carbon | -115.3 | -111.9
COC(=O)C1CN(F)CCO1 + methane, C -> CC1CN(F)CCO1 + methyl formate, COC=O: exchange of groups with methane | 11.9 | 3.6
COC(=O)C1CN(F)CCO1 + water, O -> methanol, CO + O=C(O)C1CN(F)CCO1: hydrolysis of the C(=O)-O bond | 16.1 | 11.6
COC(=O)C1CN(F)CCO1 + chlorine, ClCl -> COC(=O)C1CN(F)CC(Cl)O1 + hydrogen chloride, Cl: chlorination of a saturated carbon | -127.6 | -125.4
COC(=O)C1CN(O)CCO1 + chlorine, ClCl -> COC(=O)C1CN(O)C(Cl)CO1 + hydrogen chloride, Cl: chlorination of a saturated carbon | -133.3 | -130.0
COC(=O)C1CN(O)CCO1 + chlorine, ClCl -> COC(=O)C1(Cl)CN(O)CCO1 + hydrogen chloride, Cl: chlorination of a saturated carbon | -124.4 | -121.3
COC(=O)C1CN(O)CCO1 + water, O -> methanol, CO + O=C(O)C1CN(O)CCO1: hydrolysis of the C(=O)-O bond | 13.5 | 8.7
COC(=O)C1CN(O)CCO1 + methane, C -> CC1CN(O)CCO1 + methyl formate, COC=O: exchange of groups with methane | 13.7 | 5.1
COC(=O)C1CN(OC(C)=O)CCO1 + chlorine, ClCl -> COC(=O)C1CN(OC(C)=O)CC(Cl)O1 + hydrogen chloride, Cl: chlorination of a saturated carbon | -124.5 | -123.3
COC(=O)C1CN(OC(C)=O)CCO1 + water, O -> CC(=O)ON1CCOC(C(=O)O)C1 + methanol, CO: hydrolysis of the C(=O)-O bond | 18.2 | 12.4
COC(=O)C1CN(OC(C)=O)CCO1 + methane, C -> CC(=O)ON1CCOC(C)C1 + methyl formate, COC=O: exchange of groups with methane | 17.4 | 7.4
COC(=O)C1CN(OC(C)=O)CCO1 + chlorine, ClCl -> COC(=O)C1CN(OC(C)=O)C(Cl)CO1 + hydrogen chloride, Cl: chlorination of a saturated carbon | -130.2 | -126.8